# Computed conformers (isolated molecules, atoms numbered as in the SMILES, hydrogens last, ±0.4 kJ/mol)

## CS(=O)(=O)c1cccc(/C=C/CCO)c1

{"conformer": "1", "shape": "C1-S2-C5-C6 -85°; C8-C9-C10-C11 -164°; C10-C11-C12-C13 -106°; C11-C12-C13-O14 64°; C12-C13-O14-H28 -54°", "energy_above_the_lowest_kj_per_mol": 0.00}
{"conformer": "2", "shape": "C1-S2-C5-C6 86°; C8-C9-C10-C11 -177°; C10-C11-C12-C13 -105°; C11-C12-C13-O14 64°; C12-C13-O14-H28 -52°", "energy_above_the_lowest_kj_per_mol": 0.25}
{"conformer": "3", "shape": "C1-S2-C5-C6 -90°; C8-C9-C10-C11 16°; C10-C11-C12-C13 -107°; C11-C12-C13-O14 63°; C12-C13-O14-H28 -51°", "energy_above_the_lowest_kj_per_mol": 1.23}
{"conformer": "4", "shape": "C1-S2-C5-C6 90°; C8-C9-C10-C11 9°; C10-C11-C12-C13 107°; C11-C12-C13-O14 -64°; C12-C13-O14-H28 52°", "energy_above_the_lowest_kj_per_mol": 1.28}

## CS(=O)(=O)c1cccc(/C=C\CCO)c1

{"conformer": "1", "shape": "C1-S2-C5-C6 -102°; C8-C9-C10-C11 -133°; C10-C11-C12-C13 -114°; C11-C12-C13-O14 72°; C12-C13-O14-H28 76°; hydrogen bond O14-H···O3 2.19 Å", "energy_above_the_lowest_kj_per_mol": 0.00}
{"conformer": "2", "shape": "C1-S2-C5-C6 -92°; C8-C9-C10-C11 -141°; C10-C11-C12-C13 -100°; C11-C12-C13-O14 167°; C12-C13-O14-H28 -74°; hydrogen bond O14-H···O3 2.30 Å", "energy_above_the_lowest_kj_per_mol": 5.43}
{"conformer": "3", "shape": "C1-S2-C5-C6 90°; C8-C9-C10-C11 45°; C10-C11-C12-C13 -116°; C11-C12-C13-O14 67°; C12-C13-O14-H28 -176°", "energy_above_the_lowest_kj_per_mol": 10.33}
{"conformer": "4", "shape": "C1-S2-C5-C6 -89°; C8-C9-C10-C11 -144°; C10-C11-C12-C13 141°; C11-C12-C13-O14 64°; C12-C13-O14-H28 -177°", "energy_above_the_lowest_kj_per_mol": 10.89}
{"conformer": "5", "shape": "C1-S2-C5-C6 90°; C8-C9-C10-C11 -142°; C10-C11-C12-C13 123°; C11-C12-C13-O14 -66°; C12-C13-O14-H28 53°", "energy_above_the_lowest_kj_per_mol": 10.99}

## C=C(C)[C@H]1COC(=O)[C@H]1CC(=O)O

{"conformer": "1", "shape": "C1-C2-C4-C5 -31°; C7-C9-C10-C11 -165°; C9-C10-C11-O12 2°; C10-C11-O13-H25 -179°", "energy_above_the_lowest_kj_per_mol": 0.00}
{"conformer": "2", "shape": "C1-C2-C4-C5 131°; C7-C9-C10-C11 -76°; C9-C10-C11-O12 -29°; C10-C11-O13-H25 178°", "energy_above_the_lowest_kj_per_mol": 2.91}
{"conformer": "3", "shape": "C1-C2-C4-C5 134°; C7-C9-C10-C11 -177°; C9-C10-C11-O12 -155°; C10-C11-O13-H25 177°", "energy_above_the_lowest_kj_per_mol": 3.33}
{"conformer": "4", "shape": "C1-C2-C4-C5 -29°; C7-C9-C10-C11 -166°; C9-C10-C11-O12 20°; C10-C11-O13-H25 -177°", "energy_above_the_lowest_kj_per_mol": 4.41}
{"conformer": "5", "shape": "C1-C2-C4-C5 131°; C7-C9-C10-C11 -62°; C9-C10-C11-O12 144°; C10-C11-O13-H25 -180°", "energy_above_the_lowest_kj_per_mol": 7.31}

## NCOC(=O)NCBr

{"conformer": "1", "shape": "H9-N1-C2-O3 62°; N1-C2-O3-C4 -179°; C2-O3-C4-O5 1°; O3-C4-N6-C7 -167°; C4-N6-C7-Br8 83°", "energy_above_the_lowest_kj_per_mol": 0.00}
{"conformer": "2", "shape": "H9-N1-C2-O3 61°; N1-C2-O3-C4 -178°; C2-O3-C4-O5 -2°; O3-C4-N6-C7 -17°; C4-N6-C7-Br8 -76°", "energy_above_the_lowest_kj_per_mol": 3.61}
{"conformer": "3", "shape": "H9-N1-C2-O3 114°; N1-C2-O3-C4 -178°; C2-O3-C4-O5 0°; O3-C4-N6-C7 -166°; C4-N6-C7-Br8 84°", "energy_above_the_lowest_kj_per_mol": 13.37}

## O=C(O)/C=N\CBr

{"conformer": "1", "shape": "O1-C2-O3-H8 0°; O1-C2-C4-N5 -1°; C4-N5-C6-Br7 -179°", "energy_above_the_lowest_kj_per_mol": 0.00}
{"conformer": "2", "shape": "O1-C2-O3-H8 1°; O1-C2-C4-N5 -8°; C4-N5-C6-Br7 -85°", "energy_above_the_lowest_kj_per_mol": 1.44}
{"conformer": "3", "shape": "O1-C2-O3-H8 -1°; O1-C2-C4-N5 13°; C4-N5-C6-Br7 112°", "energy_above_the_lowest_kj_per_mol": 2.60}
{"conformer": "4", "shape": "O1-C2-O3-H8 179°; O1-C2-C4-N5 129°; C4-N5-C6-Br7 93°", "energy_above_the_lowest_kj_per_mol": 13.82}
{"conformer": "5", "shape": "O1-C2-O3-H8 178°; O1-C2-C4-N5 -40°; C4-N5-C6-Br7 -111°", "energy_above_the_lowest_kj_per_mol": 24.03}

## CC(C)CC(=O)OC[Si](C)(C)C

{"conformer": "1", "shape": "C1-C2-C4-C5 -66°; C2-C4-C5-O6 -26°; C4-C5-O7-C8 177°; C5-O7-C8-Si9 95°; O7-C8-Si9-C10 -53°", "energy_above_the_lowest_kj_per_mol": 0.00}
{"conformer": "2", "shape": "C1-C2-C4-C5 -172°; C2-C4-C5-O6 27°; C4-C5-O7-C8 -178°; C5-O7-C8-Si9 -96°; O7-C8-Si9-C10 178°", "energy_above_the_lowest_kj_per_mol": 0.04}
{"conformer": "3", "shape": "C1-C2-C4-C5 -170°; C2-C4-C5-O6 22°; C4-C5-O7-C8 -177°; C5-O7-C8-Si9 179°; O7-C8-Si9-C10 -60°", "energy_above_the_lowest_kj_per_mol": 0.76}
{"conformer": "4", "shape": "C1-C2-C4-C5 -67°; C2-C4-C5-O6 -20°; C4-C5-O7-C8 176°; C5-O7-C8-Si9 -94°; O7-C8-Si9-C10 177°", "energy_above_the_lowest_kj_per_mol": 1.16}